Molecules in contact (computed, gas phase, best geometry found, against the relaxed molecules far apart, ±0.004 eV)

pair                              binding energy (eV)
CSCC(F)F with acetaldehyde, CC=O  0.154